**Computed bonds broken and formed (gas phase, 298.15 K, bond dissociation enthalpies in kJ/mol, ±2 kJ/mol)**

CSc1ccc(C(C)(C)C)o1 + [H][H] (hydrogen) -> CS (methanethiol) + CC(C)(C)c1ccco1 (2-tert-butylfuran): ΔH -32.3 kJ/mol
  broken: S-C in CSc1ccc(C(C)(C)C)o1 392.7, H-H in [H][H] (hydrogen) 435.4
  formed: S-H in CS (methanethiol) 360.3, C-H in CC(C)(C)c1ccco1 (2-tert-butylfuran) 500.1